# Computed enthalpies of isomers of C14H18N2 (gas phase, 298.15 K, from a machine-learned potential, ±3 kJ/mol)

{"isomer": "CC(C)(C)c1ccc2ccc(CN)cc2n1", "relative_enthalpy_kj_per_mol": 0}
{"isomer": "N#Cc1ccc(C[C@@H](CN)C2CCC2)cc1", "relative_enthalpy_kj_per_mol": 135}
{"isomer": "CC(C)(C)c1nc2ccc(C3CC3)cc2[nH]1", "relative_enthalpy_kj_per_mol": 50}
{"isomer": "CN(C)c1ccc2cccc(N(C)C)c2c1", "relative_enthalpy_kj_per_mol": 100}
{"isomer": "N#Cc1ccc([C@@H](CN)CC2CCC2)cc1", "relative_enthalpy_kj_per_mol": 135}
{"isomer": "C=CC[C@@H](C=C)N/C=C\\c1ccc(N)cc1", "relative_enthalpy_kj_per_mol": 202}
{"isomer": "C=C[C@@H](N/C=C/c1ccc(N)cc1)C1CC1", "relative_enthalpy_kj_per_mol": 232}
{"isomer": "CC(C)(C)c1ccc2nc(C3CC3)[nH]c2c1", "relative_enthalpy_kj_per_mol": 53}
{"isomer": "CC(C)(C)c1ccc(-c2ccc(N)cc2)[nH]1", "relative_enthalpy_kj_per_mol": 5}
{"isomer": "Cc1ccc(-c2cc(C(C)(C)C)n[nH]2)cc1", "relative_enthalpy_kj_per_mol": 36}
{"isomer": "CC(C)c1ccc2ccc(N(C)C)cc2n1", "relative_enthalpy_kj_per_mol": 38}
{"isomer": "CC(C)(C)c1cc(Cc2ccccc2)[nH]n1", "relative_enthalpy_kj_per_mol": 53}